## Computed geometry and vibrations of CC(=O)Cc1cc(Br)n[nH]1, C6H7BrN2O (isolated molecules, Å, at the energy minimum)

17
CC(=O)Cc1cc(Br)n[nH]1
C 0.4572 -0.6201 0.3013
H -1.9900 0.3571 -0.6512
O -0.8326 -1.1035 -1.6559
H 0.8518 1.8013 2.0518
H 2.1470 -1.5305 -1.8648
Br -1.4030 4.1278 2.2305
H 0.9480 -2.7197 -2.4203
N -1.5357 0.8901 0.0706
C 1.3012 -2.1513 -1.5664
C -0.3206 0.6192 0.5950
H 1.5217 -0.4168 0.4145
N -2.0581 2.0528 0.5022
C -0.0249 1.6654 1.4458
H 1.6533 -2.8210 -0.7821
H 0.2231 -1.3967 1.0387
C -1.1427 2.5104 1.3388
C 0.2042 -1.2647 -1.0485

Frequencies (harmonic, cm-1): 30, 61, 118, 134, 165, 214, 289, 313, 352, 416, 465, 585, 603, 666, 712, 760, 792, 828, 874, 970, 987, 1044, 1053, 1117, 1178, 1192, 1228, 1300, 1338, 1396, 1412, 1421, 1452, 1472, 1486, 1500, 1599, 1773, 3015, 3045, 3094, 3116, 3169, 3276, 3647
Zero-point energy: 79.6 kcal/mol
Entropy at 298.15 K (vibrations below 60 cm^-1 counted as 60): 422.2 J/(mol K)
Rotational constants (GHz): 4.352, 0.331, 0.312